Calculated bond dissociation enthalpies (gas phase, 298.15 K, some bonds left out, machine-learned potential, ±2 kJ/mol)

C=CN=CC=CCN:

bond,radicals formed,bond dissociation enthalpy (kJ/mol)
C-N,[CH2]C=CC=NC=C + [NH2],271.3
C-H,C=CN=CC=C[CH]N + [H],301.3
C-N,[CH]=C + [N]=CC=CCN,385.2
C-H,C=[C]N=CC=CCN + [H],395.5
C-C,[CH]=CC=NC=C + [CH2]N,397.9
C-H,C=CN=[C]C=CCN + [H],414.4
N-H,C=CN=CC=CC[NH] + [H],421.2
C-H,C=CN=C[C]=CCN + [H],424.6
C-C,[CH]=NC=C + [CH]=CCN,449.4
C-H,C=CN=CC=[C]CN + [H],454.7
C-H,[CH]=CN=CC=CCN + [H],476.4

CC(=O)N(C)CS(C)=O:

bond,radicals formed,bond dissociation enthalpy (kJ/mol)
C-S,[CH2]N(C)C(C)=O + C[S]=O,198.0
C-S,CC(=O)N(C)C[S]=O + [CH3],236.9
C-C,[CH3] + CN([C]=O)CS(C)=O,367.6
C-N,C[C]=O + C[N]CS(C)=O,377.0
C-N,C[N]C(C)=O + [CH2]S(C)=O,380.9
C-H,[CH2]N(CS(C)=O)C(C)=O + [H],396.8
C-H,CC(=O)N(C)[CH]S(C)=O + [H],401.1
C-H,[CH2]C(=O)N(C)CS(C)=O + [H],412.9
C-H,[CH2]S(=O)CN(C)C(C)=O + [H],424.2

COc1nccc(F)n1:

bond,radicals formed,bond dissociation enthalpy (kJ/mol)
C-O,[CH3] + [O]c1nccc(F)n1,339.5
C-H,[CH2]Oc1nccc(F)n1 + [H],415.4
C-H,COc1n[c]cc(F)n1 + [H],452.4
C-O,C[O] + Fc1ccn[c]n1,455.1
C-H,COc1nc[c]c(F)n1 + [H],493.0
C-F,COc1n[c]ccn1 + [F],528.5

CC(S)CN:

bond,radicals formed,bond dissociation enthalpy (kJ/mol)
C-S,C[CH]CN + [SH],316.2
C-C,C[CH]S + [CH2]N,323.9
C-C,[CH3] + NC[CH]S,348.6
C-N,[CH2]C(C)S + [NH2],359.1
S-H,CC([S])CN + [H],367.1
C-H,CC(S)[CH]N + [H],381.3
C-H,C[C](S)CN + [H],385.6
N-H,CC(S)C[NH] + [H],417.8
C-H,[CH2]C(S)CN + [H],421.1

OC1CCOC1:

bond,radicals formed,bond dissociation enthalpy (kJ/mol)
C-H,OC1[CH]OCC1 + [H],387.7
C-H,OC1C[CH]OC1 + [H],390.7
C-O,[OH] + [CH]1CCOC1,394.8
C-H,O[C]1CCOC1 + [H],403.4
C-H,OC1[CH]COC1 + [H],413.1
O-H,[O]C1CCOC1 + [H],442.6

CN(C)C=[N+]=[N-]:

bond,radicals formed,bond dissociation enthalpy (kJ/mol)
C-N,[CH3] + C[N]C=[N+]=[N-],199.5
C-N,C[N]C + [CH]=[N+]=[N-],307.2
C-H,CN(C)[C]=[N+]=[N-] + [H],331.5
C-H,[CH2]N(C)C=[N+]=[N-] + [H],388.8

C#CN1CCC(C#N)C1:

bond,radicals formed,bond dissociation enthalpy (kJ/mol)
C-H,C#CN1CC[C](C#N)C1 + [H],372.7
C-H,C#CN1[CH]C(C#N)CC1 + [H],381.3
C-H,C#CN1[CH]CC(C#N)C1 + [H],382.9
C-H,C#CN1C[CH]C(C#N)C1 + [H],413.4
C-N,[C]#C + N#CC1CC[N]C1,464.6
C-H,[C]#CN1CCC(C#N)C1 + [H],476.3
C-C,C#CN1C[CH]CC1 + [C]#N,488.1

CC(C)(C)NCC(=O)O:

bond,radicals formed,bond dissociation enthalpy (kJ/mol)
C-H,CC(C)(C)N[CH]C(=O)O + [H],327.5
C-N,CC(C)(C)[NH] + [CH2]C(=O)O,329.7
C-N,C[C](C)C + [NH]CC(=O)O,344.0
C-C,[CH3] + C[C](C)NCC(=O)O,344.5
C-C,[CH2]NC(C)(C)C + O=[C]O,356.2
N-H,CC(C)(C)[N]CC(=O)O + [H],401.2
C-H,[CH2]C(C)(C)NCC(=O)O + [H],427.3
C-O,CC(C)(C)NC[C]=O + [OH],457.9